## Conformers, calculated (gas phase, atoms numbered as in the SMILES, hydrogens last, ±0.1 kcal/mol)

### CN(/C=C/CC#N)CCC#N

conformer: shape | relative energy (kcal/mol)
1: C1-N2-C3-C4 -6°; C3-C4-C5-C6 -8°; C1-N2-C8-C9 -79°; N2-C8-C9-C10 67° | 0.00
2: C1-N2-C3-C4 7°; C3-C4-C5-C6 7°; C1-N2-C8-C9 70°; N2-C8-C9-C10 -179° | 0.38
3: C1-N2-C3-C4 -7°; C3-C4-C5-C6 -121°; C1-N2-C8-C9 -69°; N2-C8-C9-C10 -179° | 0.91
4: C1-N2-C3-C4 -157°; C3-C4-C5-C6 -5°; C1-N2-C8-C9 75°; N2-C8-C9-C10 176° | 1.00
5: C1-N2-C3-C4 -162°; C3-C4-C5-C6 -4°; C1-N2-C8-C9 82°; N2-C8-C9-C10 -71° | 1.34

### CN(/C=C\CC#N)CCC#N

1: C1-N2-C3-C4 -162°; C3-C4-C5-C6 -99°; C1-N2-C8-C9 76°; N2-C8-C9-C10 58° | 0.00
2: C1-N2-C3-C4 168°; C3-C4-C5-C6 92°; C1-N2-C8-C9 89°; N2-C8-C9-C10 -64° | 0.09
3: C1-N2-C3-C4 18°; C3-C4-C5-C6 55°; C1-N2-C8-C9 -77°; N2-C8-C9-C10 180° | 0.61
4: C1-N2-C3-C4 -11°; C3-C4-C5-C6 95°; C1-N2-C8-C9 92°; N2-C8-C9-C10 -60° | 0.82

### C[S@@](=O)C[C@@H](S)CC=O

1: C1-S2-C4-C5 -167°; S2-C4-C5-S6 177°; C4-C5-S6-H16 64°; C4-C5-C7-C8 -59°; C5-C7-C8-O9 -1° | 0.00
2: C1-S2-C4-C5 179°; S2-C4-C5-S6 -69°; C4-C5-S6-H16 68°; C4-C5-C7-C8 61°; C5-C7-C8-O9 11° | 0.34
3: C1-S2-C4-C5 -177°; S2-C4-C5-S6 79°; C4-C5-S6-H16 -48°; C4-C5-C7-C8 69°; C5-C7-C8-O9 0° | 0.96
4: C1-S2-C4-C5 -63°; S2-C4-C5-S6 177°; C4-C5-S6-H16 66°; C4-C5-C7-C8 91°; C5-C7-C8-O9 30° | 1.03
5: C1-S2-C4-C5 -73°; S2-C4-C5-S6 157°; C4-C5-S6-H16 -172°; C4-C5-C7-C8 171°; C5-C7-C8-O9 -3° | 1.11

### C=C[C@@H](O/C=C\C)C(=O)O

1: C1-C2-C3-O4 1°; C2-C3-O4-C5 -83°; C3-O4-C5-C6 164°; C2-C3-C8-O9 54°; C3-C8-O10-H20 0° | 0.00
2: C1-C2-C3-O4 5°; C2-C3-O4-C5 -155°; C3-O4-C5-C6 -163°; C2-C3-C8-O9 73°; C3-C8-O10-H20 -2° | 0.66
3: C1-C2-C3-O4 124°; C2-C3-O4-C5 -71°; C3-O4-C5-C6 -170°; C2-C3-C8-O9 57°; C3-C8-O10-H20 0° | 1.15
4: C1-C2-C3-O4 132°; C2-C3-O4-C5 -174°; C3-O4-C5-C6 -148°; C2-C3-C8-O9 104°; C3-C8-O10-H20 179° | 1.41
5: C1-C2-C3-O4 131°; C2-C3-O4-C5 -173°; C3-O4-C5-C6 158°; C2-C3-C8-O9 -97°; C3-C8-O10-H20 -176° | 1.66

### CC(=O)c1nnnn1/C(=C/S(C)(=O)=O)Cc1cccnc1

1: C1-C2-C4-N5 29°; N7-N8-C9-C10 124°; C9-C10-S11-C12 -123°; N8-C9-C15-C16 -58°; C9-C15-C16-C17 100° | 0.00
2: C1-C2-C4-N5 23°; N7-N8-C9-C10 50°; C9-C10-S11-C12 -80°; N8-C9-C15-C16 33°; C9-C15-C16-C17 55° | 0.65
3: C1-C2-C4-N5 17°; N7-N8-C9-C10 47°; C9-C10-S11-C12 -178°; N8-C9-C15-C16 54°; C9-C15-C16-C17 67° | 1.76
4: C1-C2-C4-N5 3°; N7-N8-C9-C10 110°; C9-C10-S11-C12 92°; N8-C9-C15-C16 -61°; C9-C15-C16-C17 91° | 1.82
5: C1-C2-C4-N5 21°; N7-N8-C9-C10 48°; C9-C10-S11-C12 119°; N8-C9-C15-C16 31°; C9-C15-C16-C17 -130° | 1.83

### CC(=O)c1nnnn1/C(=C\S(C)(=O)=O)Cc1cccnc1

1: C1-C2-C4-N5 -24°; N7-N8-C9-C10 91°; C9-C10-S11-C12 -80°; N8-C9-C15-C16 -170°; C9-C15-C16-C17 76° | 0.00
2: C1-C2-C4-N5 -23°; N7-N8-C9-C10 91°; C9-C10-S11-C12 -80°; N8-C9-C15-C16 -180°; C9-C15-C16-C17 -91° | 0.71
3: C1-C2-C4-N5 -23°; N7-N8-C9-C10 126°; C9-C10-S11-C12 121°; N8-C9-C15-C16 -57°; C9-C15-C16-C17 -56° | 0.98
4: C1-C2-C4-N5 -24°; N7-N8-C9-C10 123°; C9-C10-S11-C12 120°; N8-C9-C15-C16 176°; C9-C15-C16-C17 -85° | 1.20
5: C1-C2-C4-N5 24°; N7-N8-C9-C10 -107°; C9-C10-S11-C12 72°; N8-C9-C15-C16 51°; C9-C15-C16-C17 79° | 1.29